# Calculated reaction enthalpies from bond strengths (gas phase, 298.15 K, bond dissociation enthalpies in kcal/mol, ±0.5 kcal/mol)

NCCCN=O + OO → NCCO + O=NCO; broken C-C in NCCCN=O 60.5, O-O in OO 50.1; formed C-O in NCCO 96.7, C-O in O=NCO 68.5; ΔH 110.6 - 165.2 = -54.6 kcal/mol